**Tautomers (calculated, gas phase, 298.15 K, ±2 kJ/mol)**

{"tautomer_a": "C=C(O)Oc1cccnn1", "tautomer_b": "CC(=O)Oc1cccnn1", "delta_h_a_to_b_kj_per_mol": -85, "delta_g_a_to_b_kj_per_mol": -89}
{"tautomer_a": "C=C(O)CC(C)=C=O", "tautomer_b": "CC(=O)CC(C)=C=O", "delta_h_a_to_b_kj_per_mol": -48, "delta_g_a_to_b_kj_per_mol": -50}
{"tautomer_a": "CC(=C=O)C=C(C)O", "tautomer_b": "CC(=O)CC(C)=C=O", "delta_h_a_to_b_kj_per_mol": -32, "delta_g_a_to_b_kj_per_mol": -34}
{"tautomer_a": "C=C(O)Oc1cc(Br)no1", "tautomer_b": "CC(=O)Oc1cc(Br)no1", "delta_h_a_to_b_kj_per_mol": -110, "delta_g_a_to_b_kj_per_mol": -111}
{"tautomer_a": "COC(=O)C(F)N=C(O)c1ccccc1", "tautomer_b": "COC(=O)C(F)NC(=O)c1ccccc1", "delta_h_a_to_b_kj_per_mol": -46, "delta_g_a_to_b_kj_per_mol": -51}
{"tautomer_a": "COC(O)=C(F)NC(=O)c1ccccc1", "tautomer_b": "COC(=O)C(F)NC(=O)c1ccccc1", "delta_h_a_to_b_kj_per_mol": -115, "delta_g_a_to_b_kj_per_mol": -117}
{"tautomer_a": "COC(O)=C(F)N=C(O)c1ccccc1", "tautomer_b": "COC(=O)C(F)NC(=O)c1ccccc1", "delta_h_a_to_b_kj_per_mol": -156, "delta_g_a_to_b_kj_per_mol": -158}
{"tautomer_a": "CC(O)=Nc1c[nH]c2cc(C(C)C)ccc12", "tautomer_b": "CC(=O)Nc1c[nH]c2cc(C(C)C)ccc12", "delta_h_a_to_b_kj_per_mol": -48, "delta_g_a_to_b_kj_per_mol": -50}
{"tautomer_a": "C=C(O)Nc1c[nH]c2cc(C(C)C)ccc12", "tautomer_b": "CC(=O)Nc1c[nH]c2cc(C(C)C)ccc12", "delta_h_a_to_b_kj_per_mol": -107, "delta_g_a_to_b_kj_per_mol": -109}
{"tautomer_a": "Fc1cc(Cc2ccccc2)n[nH]1", "tautomer_b": "Fc1cc(Cc2ccccc2)[nH]n1", "delta_h_a_to_b_kj_per_mol": -15, "delta_g_a_to_b_kj_per_mol": -15}
{"tautomer_a": "CSc1cc(=S)cc[nH]1", "tautomer_b": "CSc1cc(S)ccn1", "delta_h_a_to_b_kj_per_mol": -37, "delta_g_a_to_b_kj_per_mol": -39}
{"tautomer_a": "CSC1=NC=CC(=S)C1", "tautomer_b": "CSc1cc(S)ccn1", "delta_h_a_to_b_kj_per_mol": -85, "delta_g_a_to_b_kj_per_mol": -85}